**Computed enthalpies of homolysis (isolated molecules, 298.15 K, from a machine-learned potential, ±0.02 eV)**

**[N-]=[N+]=CC(=O)CBr**

bond: radicals formed | enthalpy of homolysis (eV)
- C-Br: [CH2]C(=O)C=[N+]=[N-] + bromine atom, [Br] | 2.753
- C-C: [N-]=[N+]=C[C]=O + [CH2]Br | 3.523
- C-C: [CH]=[N+]=[N-] + O=[C]CBr | 3.846
- C-H: [N-]=[N+]=CC(=O)[CH]Br + hydrogen atom, [H] | 3.995
- C-H: [N-]=[N+]=[C]C(=O)CBr + hydrogen atom, [H] | 4.588

**CC(=S)Cl**

- C-Cl: C[C]=S + chlorine atom, [Cl] | 3.444
- C-H: [CH2]C(=S)Cl + hydrogen atom, [H] | 3.753
- C-C: methyl radical, [CH3] + S=[C]Cl | 3.774

**CCC(C)(C)OC**

- C-O: CCC(C)(C)[O] + methyl radical, [CH3] | 3.580
- C-C: ethyl radical, [CH2]C + CO[C](C)C | 3.643
- C-O: CC[C](C)C + methoxy radical, C[O] | 3.700
- C-C: CC[C](C)OC + methyl radical, [CH3] | 3.709
- C-C: methyl radical, [CH3] + [CH2]C(C)(C)OC | 3.885
- C-H: [CH2]OC(C)(C)CC + hydrogen atom, [H] | 4.125
- C-H: C[CH]C(C)(C)OC + hydrogen atom, [H] | 4.258
- C-H: [CH2]CC(C)(C)OC + hydrogen atom, [H] | 4.371
- C-H: [CH2]C(C)(CC)OC + hydrogen atom, [H] | 4.424

**O=Cc1cc(S)no1**

- S-H: O=Cc1cc([S])no1 + hydrogen atom, [H] | 3.698
- C-S: O=Cc1c[c]no1 + sulfanyl radical, [SH] | 4.009
- C-H: O=[C]c1cc(S)no1 + hydrogen atom, [H] | 4.013
- C-C: formyl radical, [CH]=O + Sc1c[c]on1 | 4.409
- C-H: O=Cc1[c]c(S)no1 + hydrogen atom, [H] | 5.331

**c1ccc2cocc2c1**

- C-H: [c]1ccc2cocc2c1 + hydrogen atom, [H] | 4.892
- C-H: [c]1cccc2cocc12 + hydrogen atom, [H] | 4.903
- C-H: [c]1occ2ccccc12 + hydrogen atom, [H] | 5.204

**C#CCCC(C)C(N)=O**

- C-C: C#C[CH2] + [CH2]C(C)C(N)=O | 3.513
- C-C: C#CCC[CH]C(N)=O + methyl radical, [CH3] | 3.682
- C-C: C#CC[CH2] + C[CH]C(N)=O | 3.690
- C-C: C#CCC[CH]C + N[C]=O | 3.793
- C-H: C#C[CH]CC(C)C(N)=O + hydrogen atom, [H] | 3.907
- C-H: C#CCC[C](C)C(N)=O + hydrogen atom, [H] | 4.017
- C-N: C#CCCC(C)[C]=O + amino radical, [NH2] | 4.330
- C-H: C#CC[CH]C(C)C(N)=O + hydrogen atom, [H] | 4.337
- C-H: C#CCCC([CH2])C(N)=O + hydrogen atom, [H] | 4.432
- N-H: C#CCCC(C)C([NH])=O + hydrogen atom, [H] | 4.935
- C-C: [C]#C + [CH2]CC(C)C(N)=O | 5.505
- C-H: [C]#CCCC(C)C(N)=O + hydrogen atom, [H] | 5.757

**CSC=C(C)CC#N**

- C-S: methyl radical, [CH3] + CC(=C[S])CC#N | 2.872
- C-H: CSC=C(C)[CH]C#N + hydrogen atom, [H] | 3.349
- C-H: [CH2]C(=CSC)CC#N + hydrogen atom, [H] | 3.721
- C-S: C[S] + [CH]=C(C)CC#N | 3.759
- C-C: C[C]=CSC + [CH2]C#N | 3.987
- C-H: [CH2]SC=C(C)CC#N + hydrogen atom, [H] | 4.107
- C-C: CSC=[C]CC#N + methyl radical, [CH3] | 4.453
- C-C: [CH2]C(C)=CSC + [C]#N | 4.483
- C-H: CS[C]=C(C)CC#N + hydrogen atom, [H] | 4.492

**C1=CC(C2CC2)C=CO1**

- C-C: [CH]1C=COC=C1 + [CH]1CC1 | 3.185
- C-H: C1=C[C](C2CC2)C=CO1 + hydrogen atom, [H] | 3.198
- C-H: C1=CC([C]2CC2)C=CO1 + hydrogen atom, [H] | 4.648
- C-H: [CH]1CC1C1C=COC=C1 + hydrogen atom, [H] | 4.718
- C-H: [C]1=COC=CC1C1CC1 + hydrogen atom, [H] | 4.918
- C-H: [C]1=CC(C2CC2)C=CO1 + hydrogen atom, [H] | 4.920